Conformers, computed (isolated molecules, atoms numbered as in the SMILES, hydrogens last, ±0.1 kcal/mol):

C[C@@H](CCN)OC(=O)C[C@@H]1CO1

conformer,shape,ΔE (kcal/mol)
1,C1-C2-C3-C4 -178°; C2-C3-C4-N5 63°; C3-C4-N5-H21 -79°; C1-C2-O6-C7 137°; C2-O6-C7-O8 1°; hydrogen bond N5-H···O8 2.22 Å,0.00
2,C1-C2-C3-C4 -177°; C2-C3-C4-N5 63°; C3-C4-N5-H21 -170°; C1-C2-O6-C7 82°; C2-O6-C7-O8 0°,0.96
3,C1-C2-C3-C4 58°; C2-C3-C4-N5 74°; C3-C4-N5-H21 174°; C1-C2-O6-C7 80°; C2-O6-C7-O8 0°,1.29
4,C1-C2-C3-C4 -177°; C2-C3-C4-N5 180°; C3-C4-N5-H21 -67°; C1-C2-O6-C7 81°; C2-O6-C7-O8 1°,1.39
5,C1-C2-C3-C4 -177°; C2-C3-C4-N5 179°; C3-C4-N5-H21 60°; C1-C2-O6-C7 82°; C2-O6-C7-O8 1°,1.57

C[C@@H](CCN)OC(=O)C[C@H]1CO1

conformer,shape,ΔE (kcal/mol)
1,C1-C2-C3-C4 -173°; C2-C3-C4-N5 -77°; C3-C4-N5-H21 -171°; C1-C2-O6-C7 84°; C2-O6-C7-O8 0°,0.00
2,C1-C2-C3-C4 -179°; C2-C3-C4-N5 62°; C3-C4-N5-H21 -63°; C1-C2-O6-C7 85°; C2-O6-C7-O8 2°,1.10
3,C1-C2-C3-C4 -178°; C2-C3-C4-N5 176°; C3-C4-N5-H21 -178°; C1-C2-O6-C7 137°; C2-O6-C7-O8 0°,1.32
4,C1-C2-C3-C4 -62°; C2-C3-C4-N5 -61°; C3-C4-N5-H21 73°; C1-C2-O6-C7 81°; C2-O6-C7-O8 0°,1.51
5,C1-C2-C3-C4 -66°; C2-C3-C4-N5 -62°; C3-C4-N5-H21 64°; C1-C2-O6-C7 154°; C2-O6-C7-O8 -1°,1.54

C[C@@H](CCN)OC(=O)CO

conformer,shape,ΔE (kcal/mol)
1,C1-C2-C3-C4 -62°; C2-C3-C4-N5 -53°; C3-C4-N5-H19 -61°; C1-C2-O6-C7 155°; C2-O6-C7-O8 0°; hydrogen bond O10-H···O8 2.06 Å,0.00
2,C1-C2-C3-C4 -179°; C2-C3-C4-N5 62°; C3-C4-N5-H19 55°; C1-C2-O6-C7 86°; C2-O6-C7-O8 2°; hydrogen bond O10-H···O8 2.07 Å,0.35
3,C1-C2-C3-C4 -61°; C2-C3-C4-N5 -56°; C3-C4-N5-H19 -65°; C1-C2-O6-C7 81°; C2-O6-C7-O8 0°; hydrogen bond O10-H···O8 2.06 Å,0.38
4,C1-C2-C3-C4 -176°; C2-C3-C4-N5 179°; C3-C4-N5-H19 61°; C1-C2-O6-C7 81°; C2-O6-C7-O8 0°; hydrogen bond O10-H···O8 2.07 Å,0.51
5,C1-C2-C3-C4 -67°; C2-C3-C4-N5 -175°; C3-C4-N5-H19 58°; C1-C2-O6-C7 154°; C2-O6-C7-O8 -1°; hydrogen bond O10-H···O8 2.07 Å,1.05